## Vibrations (computed, gas phase, harmonic)

### C=CC/C=C\OCO, C6H10O2

Vibrational wavenumbers, cm⁻¹: 22, 34, 80, 123, 179, 246, 324, 368, 428, 497, 551, 657, 690, 753, 907, 930, 935, 939, 977, 1020, 1056, 1068, 1100, 1147, 1165, 1244, 1280, 1309, 1318, 1327, 1398, 1422, 1456, 1459, 1486, 1535, 1690, 1726, 3039, 3062, 3093, 3123, 3141, 3152, 3176, 3199, 3236, 3834
Zero-point energy: 400 kJ/mol
Entropy at 298.15 K (vibrations below 60 cm^-1 counted as 60): 400.2 J/(mol K)
Rotational constants (GHz): 6.175, 0.750, 0.729

### CN(CS(C)(=O)=O)C(=O)CBr, C5H10BrNO3S

Vibrational wavenumbers, cm⁻¹: 31, 39, 54, 96, 115, 154, 167, 206, 229, 257, 297, 346, 370, 429, 461, 480, 522, 566, 624, 696, 765, 772, 794, 914, 920, 972, 986, 1041, 1107, 1148, 1159, 1182, 1236, 1253, 1325, 1329, 1359, 1378, 1433, 1438, 1451, 1462, 1475, 1488, 1503, 1532, 1721, 3063, 3066, 3077, 3124, 3141, 3162, 3165, 3168, 3184, 3205
Zero-point energy: 423 kJ/mol
Entropy at 298.15 K (vibrations below 60 cm^-1 counted as 60): 479.5 J/(mol K)
Rotational constants (GHz): 1.300, 0.388, 0.371

### CC(=O)CC(=O)NCS(C)(=O)=O, C6H11NO4S

Vibrational wavenumbers, cm⁻¹: 23, 31, 51, 74, 90, 136, 165, 196, 213, 252, 280, 316, 339, 376, 434, 447, 464, 524, 582, 592, 694, 707, 727, 785, 839, 854, 903, 970, 972, 986, 1027, 1055, 1145, 1175, 1193, 1228, 1270, 1296, 1331, 1359, 1364, 1381, 1404, 1434, 1438, 1450, 1458, 1472, 1486, 1584, 1735, 1774, 3041, 3046, 3068, 3083, 3110, 3117, 3156, 3170, 3174, 3190, 3521
Zero-point energy: 471 kJ/mol
Entropy at 298.15 K (vibrations below 60 cm^-1 counted as 60): 489.8 J/(mol K)
Rotational constants (GHz): 1.642, 0.432, 0.391

### C[Si](C)(C)[C@@H]1C=C(C2CCC2)C1, C11H20Si

Vibrational wavenumbers, cm⁻¹: 29, 34, 55, 109, 121, 134, 140, 153, 162, 172, 200, 211, 232, 242, 319, 347, 446, 488, 549, 590, 662, 675, 699, 701, 709, 760, 763, 786, 841, 851, 861, 861, 870, 912, 924, 927, 938, 948, 978, 988, 1020, 1034, 1087, 1119, 1170, 1199, 1203, 1206, 1236, 1249, 1256, 1257, 1270, 1282, 1286, 1286, 1293, 1317, 1359, 1456, 1458, 1460, 1466, 1471, 1477, 1478, 1481, 1491, 1516, 1675, 3022, 3025, 3025, 3027, 3035, 3051, 3055, 3060, 3067, 3090, 3107, 3107, 3108, 3109, 3110, 3113, 3115, 3119, 3133, 3176
Zero-point energy: 733 kJ/mol
Entropy at 298.15 K (vibrations below 60 cm^-1 counted as 60): 517.7 J/(mol K)
Rotational constants (GHz): 1.839, 0.369, 0.363

### CC(=O)/N=C\O, C3H5NO2

Vibrational wavenumbers, cm⁻¹: 92, 114, 289, 368, 408, 560, 632, 772, 893, 970, 1022, 1041, 1082, 1218, 1302, 1377, 1408, 1435, 1472, 1480, 1658, 1700, 3060, 3133, 3164, 3179, 3207
Zero-point energy: 222 kJ/mol
Entropy at 298.15 K (vibrations below 60 cm^-1 counted as 60): 324.8 J/(mol K)
Rotational constants (GHz): 8.768, 2.817, 2.160

### C=CC/C=C\[C@@H](C=O)c1ccc(C(F)(F)F)cc1, C14H13F3O

Vibrational wavenumbers, cm⁻¹: 2, 22, 33, 47, 61, 72, 86, 118, 140, 172, 196, 226, 254, 287, 297, 382, 404, 415, 425, 432, 478, 523, 581, 588, 613, 626, 643, 668, 707, 732, 760, 782, 816, 853, 856, 908, 922, 937, 959, 975, 992, 993, 1006, 1020, 1037, 1051, 1090, 1103, 1127, 1150, 1179, 1203, 1206, 1211, 1230, 1255, 1280, 1291, 1310, 1325, 1338, 1352, 1360, 1409, 1430, 1449, 1456, 1486, 1555, 1629, 1666, 1687, 1702, 1781, 2936, 3022, 3038, 3083, 3141, 3150, 3158, 3180, 3187, 3189, 3207, 3218, 3236
Zero-point energy: 623 kJ/mol
Entropy at 298.15 K (vibrations below 60 cm^-1 counted as 60): 565.8 J/(mol K)
Rotational constants (GHz): 0.568, 0.256, 0.199